Electron affinities of radicals, calculated (gas phase, 298.15 K, from a machine-learned potential, ±2 kJ/mol)

radical	anion	electron affinity (kJ/mol)
[C]#Cc1c[nH]c(C(F)(F)F)n1	[C-]#Cc1c[nH]c(C(F)(F)F)n1	314
C#CC1=C[N]C(C(F)(F)F)=N1	C#Cc1c[n-]c(C(F)(F)F)n1	344